Computed enthalpies of homolysis (gas phase, 298.15 K, some bonds left out, machine-learned potential, ±0.02 eV)

[N-]=[N+]=NCS

{"bond": "C-N", "radicals_formed": "[N]=[N+]=[N-] + [CH2]S", "enthalpy_of_homolysis_ev": 2.842}
{"bond": "C-S", "radicals_formed": "[CH2]N=[N+]=[N-] + [SH] (sulfanyl radical)", "enthalpy_of_homolysis_ev": 2.862}
{"bond": "S-H", "radicals_formed": "[N-]=[N+]=NC[S] + [H] (hydrogen atom)", "enthalpy_of_homolysis_ev": 3.801}
{"bond": "C-H", "radicals_formed": "[N-]=[N+]=N[CH]S + [H] (hydrogen atom)", "enthalpy_of_homolysis_ev": 3.837}

C=CC(C)CCC

{"bond": "C-C", "radicals_formed": "C=C[CH]C + [CH2]CC", "enthalpy_of_homolysis_ev": 3.185}
{"bond": "C-C", "radicals_formed": "C=C[CH]CCC + [CH3] (methyl radical)", "enthalpy_of_homolysis_ev": 3.245}
{"bond": "C-H", "radicals_formed": "C=C[C](C)CCC + [H] (hydrogen atom)", "enthalpy_of_homolysis_ev": 3.606}
{"bond": "C-C", "radicals_formed": "[CH2]C(C)C=C + [CH2]C (ethyl radical)", "enthalpy_of_homolysis_ev": 3.860}
{"bond": "C-C", "radicals_formed": "[CH2]CC(C)C=C + [CH3] (methyl radical)", "enthalpy_of_homolysis_ev": 3.869}
{"bond": "C-H", "radicals_formed": "C=CC(C)C[CH]C + [H] (hydrogen atom)", "enthalpy_of_homolysis_ev": 4.273}
{"bond": "C-C", "radicals_formed": "[CH]=C (vinyl radical) + C[CH]CCC", "enthalpy_of_homolysis_ev": 4.296}
{"bond": "C-H", "radicals_formed": "C=CC(C)[CH]CC + [H] (hydrogen atom)", "enthalpy_of_homolysis_ev": 4.299}
{"bond": "C-H", "radicals_formed": "[CH2]CCC(C)C=C + [H] (hydrogen atom)", "enthalpy_of_homolysis_ev": 4.390}
{"bond": "C-H", "radicals_formed": "[CH2]C(C=C)CCC + [H] (hydrogen atom)", "enthalpy_of_homolysis_ev": 4.423}
{"bond": "C-H", "radicals_formed": "C=[C]C(C)CCC + [H] (hydrogen atom)", "enthalpy_of_homolysis_ev": 4.675}
{"bond": "C-H", "radicals_formed": "[CH]=CC(C)CCC + [H] (hydrogen atom)", "enthalpy_of_homolysis_ev": 4.826}

C=CC1CC1F

{"bond": "C-H", "radicals_formed": "C=C[C]1CC1F + [H] (hydrogen atom)", "enthalpy_of_homolysis_ev": 4.154}
{"bond": "C-H", "radicals_formed": "C=CC1C[C]1F + [H] (hydrogen atom)", "enthalpy_of_homolysis_ev": 4.618}
{"bond": "C-H", "radicals_formed": "C=[C]C1CC1F + [H] (hydrogen atom)", "enthalpy_of_homolysis_ev": 4.639}
{"bond": "C-H", "radicals_formed": "C=CC1[CH]C1F + [H] (hydrogen atom)", "enthalpy_of_homolysis_ev": 4.691}
{"bond": "C-C", "radicals_formed": "[CH]=C (vinyl radical) + FC1[CH]C1", "enthalpy_of_homolysis_ev": 4.751}
{"bond": "C-H", "radicals_formed": "[CH]=CC1CC1F + [H] (hydrogen atom)", "enthalpy_of_homolysis_ev": 4.821}
{"bond": "C-F", "radicals_formed": "C=CC1[CH]C1 + [F] (fluorine atom)", "enthalpy_of_homolysis_ev": 5.144}

OOCCOC(F)(F)F

{"bond": "O-O", "radicals_formed": "[OH] (hydroxyl radical) + [O]CCOC(F)(F)F", "enthalpy_of_homolysis_ev": 1.945}
{"bond": "C-O", "radicals_formed": "[O]O + [CH2]COC(F)(F)F", "enthalpy_of_homolysis_ev": 3.039}
{"bond": "O-H", "radicals_formed": "[O]OCCOC(F)(F)F + [H] (hydrogen atom)", "enthalpy_of_homolysis_ev": 3.753}
{"bond": "C-O", "radicals_formed": "[CH2]COO + [O]C(F)(F)F", "enthalpy_of_homolysis_ev": 4.286}
{"bond": "C-H", "radicals_formed": "OOC[CH]OC(F)(F)F + [H] (hydrogen atom)", "enthalpy_of_homolysis_ev": 4.292}
{"bond": "C-O", "radicals_formed": "[O]CCOO + F[C](F)F", "enthalpy_of_homolysis_ev": 4.534}
{"bond": "C-F", "radicals_formed": "OOCCO[C](F)F + [F] (fluorine atom)", "enthalpy_of_homolysis_ev": 5.573}

CCC(N)C(=O)NCN

{"bond": "C-C", "radicals_formed": "[CH2]C (ethyl radical) + N[CH]C(=O)NCN", "enthalpy_of_homolysis_ev": 3.331}
{"bond": "C-N", "radicals_formed": "[CH2]NC(=O)C(N)CC + [NH2] (amino radical)", "enthalpy_of_homolysis_ev": 3.570}
{"bond": "C-C", "radicals_formed": "CC[CH]N + NCN[C]=O", "enthalpy_of_homolysis_ev": 3.601}
{"bond": "C-H", "radicals_formed": "CC[C](N)C(=O)NCN + [H] (hydrogen atom)", "enthalpy_of_homolysis_ev": 3.632}
{"bond": "C-N", "radicals_formed": "CC[CH]C(=O)NCN + [NH2] (amino radical)", "enthalpy_of_homolysis_ev": 3.634}
{"bond": "C-C", "radicals_formed": "[CH3] (methyl radical) + [CH2]C(N)C(=O)NCN", "enthalpy_of_homolysis_ev": 3.901}
{"bond": "C-H", "radicals_formed": "CCC(N)C(=O)N[CH]N + [H] (hydrogen atom)", "enthalpy_of_homolysis_ev": 4.047}
{"bond": "C-N", "radicals_formed": "CCC(N)C([NH])=O + [CH2]N", "enthalpy_of_homolysis_ev": 4.080}
{"bond": "C-N", "radicals_formed": "CCC(N)[C]=O + [NH]CN", "enthalpy_of_homolysis_ev": 4.255}
{"bond": "C-H", "radicals_formed": "C[CH]C(N)C(=O)NCN + [H] (hydrogen atom)", "enthalpy_of_homolysis_ev": 4.302}
{"bond": "N-H", "radicals_formed": "CCC([NH])C(=O)NCN + [H] (hydrogen atom)", "enthalpy_of_homolysis_ev": 4.347}
{"bond": "C-H", "radicals_formed": "[CH2]CC(N)C(=O)NCN + [H] (hydrogen atom)", "enthalpy_of_homolysis_ev": 4.391}
{"bond": "N-H", "radicals_formed": "CCC(N)C(=O)NC[NH] + [H] (hydrogen atom)", "enthalpy_of_homolysis_ev": 4.456}
{"bond": "N-H", "radicals_formed": "CCC(N)C(=O)[N]CN + [H] (hydrogen atom)", "enthalpy_of_homolysis_ev": 4.750}

C=CC(SC#N)C(C)C

{"bond": "C-S", "radicals_formed": "C=C[CH]C(C)C + N#C[S]", "enthalpy_of_homolysis_ev": 2.496}
{"bond": "C-C", "radicals_formed": "C=C[CH]SC#N + C[CH]C (isopropyl radical)", "enthalpy_of_homolysis_ev": 3.170}
{"bond": "C-H", "radicals_formed": "C=C[C](SC#N)C(C)C + [H] (hydrogen atom)", "enthalpy_of_homolysis_ev": 3.649}
{"bond": "C-C", "radicals_formed": "C=CC([CH]C)SC#N + [CH3] (methyl radical)", "enthalpy_of_homolysis_ev": 3.759}
{"bond": "C-H", "radicals_formed": "C=CC(SC#N)[C](C)C + [H] (hydrogen atom)", "enthalpy_of_homolysis_ev": 4.137}
{"bond": "C-C", "radicals_formed": "[CH]=C (vinyl radical) + CC(C)[CH]SC#N", "enthalpy_of_homolysis_ev": 4.164}
{"bond": "C-H", "radicals_formed": "[CH2]C(C)C(C=C)SC#N + [H] (hydrogen atom)", "enthalpy_of_homolysis_ev": 4.423}
{"bond": "C-S", "radicals_formed": "C=CC([S])C(C)C + [C]#N", "enthalpy_of_homolysis_ev": 4.426}
{"bond": "C-H", "radicals_formed": "C=[C]C(SC#N)C(C)C + [H] (hydrogen atom)", "enthalpy_of_homolysis_ev": 4.678}
{"bond": "C-H", "radicals_formed": "[CH]=CC(SC#N)C(C)C + [H] (hydrogen atom)", "enthalpy_of_homolysis_ev": 4.831}

CCCNC(=O)NCS

{"bond": "C-S", "radicals_formed": "[CH2]NC(=O)NCCC + [SH] (sulfanyl radical)", "enthalpy_of_homolysis_ev": 3.038}
{"bond": "C-C", "radicals_formed": "[CH2]C (ethyl radical) + [CH2]NC(=O)NCS", "enthalpy_of_homolysis_ev": 3.610}
{"bond": "C-N", "radicals_formed": "CCCNC([NH])=O + [CH2]S", "enthalpy_of_homolysis_ev": 3.718}
{"bond": "S-H", "radicals_formed": "CCCNC(=O)NC[S] + [H] (hydrogen atom)", "enthalpy_of_homolysis_ev": 3.842}
{"bond": "C-C", "radicals_formed": "[CH3] (methyl radical) + [CH2]CNC(=O)NCS", "enthalpy_of_homolysis_ev": 3.920}
{"bond": "C-N", "radicals_formed": "[CH2]CC + [NH]C(=O)NCS", "enthalpy_of_homolysis_ev": 3.986}
{"bond": "C-H", "radicals_formed": "CCCNC(=O)N[CH]S + [H] (hydrogen atom)", "enthalpy_of_homolysis_ev": 4.057}
{"bond": "C-N", "radicals_formed": "CCCN[C]=O + [NH]CS", "enthalpy_of_homolysis_ev": 4.101}
{"bond": "C-H", "radicals_formed": "CC[CH]NC(=O)NCS + [H] (hydrogen atom)", "enthalpy_of_homolysis_ev": 4.152}
{"bond": "C-N", "radicals_formed": "CCC[NH] + O=[C]NCS", "enthalpy_of_homolysis_ev": 4.161}
{"bond": "C-H", "radicals_formed": "C[CH]CNC(=O)NCS + [H] (hydrogen atom)", "enthalpy_of_homolysis_ev": 4.312}
{"bond": "C-H", "radicals_formed": "[CH2]CCNC(=O)NCS + [H] (hydrogen atom)", "enthalpy_of_homolysis_ev": 4.389}
{"bond": "N-H", "radicals_formed": "CCCNC(=O)[N]CS + [H] (hydrogen atom)", "enthalpy_of_homolysis_ev": 4.400}
{"bond": "N-H", "radicals_formed": "CCC[N]C(=O)NCS + [H] (hydrogen atom)", "enthalpy_of_homolysis_ev": 4.464}

OB(O)C=CCS

{"bond": "C-S", "radicals_formed": "[CH2]C=CB(O)O + [SH] (sulfanyl radical)", "enthalpy_of_homolysis_ev": 2.553}
{"bond": "C-H", "radicals_formed": "OB(O)C=C[CH]S + [H] (hydrogen atom)", "enthalpy_of_homolysis_ev": 3.485}
{"bond": "S-H", "radicals_formed": "OB(O)C=CC[S] + [H] (hydrogen atom)", "enthalpy_of_homolysis_ev": 3.793}
{"bond": "C-C", "radicals_formed": "[CH]=CB(O)O + [CH2]S", "enthalpy_of_homolysis_ev": 4.028}
{"bond": "C-H", "radicals_formed": "OB(O)[C]=CCS + [H] (hydrogen atom)", "enthalpy_of_homolysis_ev": 4.539}
{"bond": "C-H", "radicals_formed": "OB(O)C=[C]CS + [H] (hydrogen atom)", "enthalpy_of_homolysis_ev": 4.649}
{"bond": "O-H", "radicals_formed": "[O]B(O)C=CCS + [H] (hydrogen atom)", "enthalpy_of_homolysis_ev": 4.985}
{"bond": "C-B", "radicals_formed": "O[B]O + [CH]=CCS", "enthalpy_of_homolysis_ev": 5.048}
{"bond": "B-O", "radicals_formed": "[OH] (hydroxyl radical) + O[B]C=CCS", "enthalpy_of_homolysis_ev": 6.404}